**Conformers, calculated (isolated molecules, atoms numbered as in the SMILES, hydrogens last, ±0.1 kcal/mol)**

**CS[C@@]1(F)COC[C@@]2(C)C[C@H](C=O)[C@@H]21**

conformer: shape | relative energy (kcal/mol)
1: C1-S2-C3-F4 -60°; C10-C11-C12-O13 27°; S2 on C3 equatorial; F4 on C3 axial; C9 on C8 axial; C10 on C8 equatorial; C11 on C14 equatorial | 0.00
2: C1-S2-C3-F4 65°; C10-C11-C12-O13 22° | 2.58
3: C1-S2-C3-F4 157°; C10-C11-C12-O13 180°; S2 on C3 equatorial; F4 on C3 axial; C9 on C8 axial; C10 on C8 equatorial; C11 on C14 equatorial | 5.26

**CS[C@@]1(F)COC[C@@]2(C)C[C@H](C=O)[C@H]21**

1: C1-S2-C3-F4 59°; C10-C11-C12-O13 -106° | 0.00
2: C1-S2-C3-F4 52°; C10-C11-C12-O13 -92° | 0.23
3: C1-S2-C3-F4 55°; C10-C11-C12-O13 -1° | 1.43
4: C1-S2-C3-F4 -61°; C10-C11-C12-O13 2° | 1.65

**C#CCCCCCS**

1: C2-C3-C4-C5 -63°; C3-C4-C5-C6 180°; C4-C5-C6-C7 179°; C5-C6-C7-S8 178°; C6-C7-S8-H20 62° | 0.00
2: C2-C3-C4-C5 64°; C3-C4-C5-C6 180°; C4-C5-C6-C7 178°; C5-C6-C7-S8 67°; C6-C7-S8-H20 -73° | 0.02
3: C2-C3-C4-C5 -56°; C3-C4-C5-C6 -59°; C4-C5-C6-C7 -176°; C5-C6-C7-S8 178°; C6-C7-S8-H20 63° | 0.14
4: C2-C3-C4-C5 -179°; C3-C4-C5-C6 -180°; C4-C5-C6-C7 -179°; C5-C6-C7-S8 -64°; C6-C7-S8-H20 -65° | 0.29
5: C2-C3-C4-C5 57°; C3-C4-C5-C6 60°; C4-C5-C6-C7 175°; C5-C6-C7-S8 -66°; C6-C7-S8-H20 -67° | 0.35

**CC(C)[C@@H]1C[C@@H](CCC[C@@H]2C[C@H]3CCCC[C@H]3S2)C[C@@H]1CCO**

1: C1-C2-C4-C5 -59°; C5-C6-C7-C8 -180°; C6-C7-C8-C9 -174°; C7-C8-C9-C10 -58°; C8-C9-C10-C11 -63° | 0.00
2: C1-C2-C4-C5 176°; C5-C6-C7-C8 -71°; C6-C7-C8-C9 -77°; C7-C8-C9-C10 161°; C8-C9-C10-C11 51° | 0.47
3: C1-C2-C4-C5 -59°; C5-C6-C7-C8 -70°; C6-C7-C8-C9 171°; C7-C8-C9-C10 -106°; C8-C9-C10-C11 173° | 0.72
4: C1-C2-C4-C5 -175°; C5-C6-C7-C8 -177°; C6-C7-C8-C9 -179°; C7-C8-C9-C10 -177°; C8-C9-C10-C11 -178° | 2.10
5: C1-C2-C4-C5 -176°; C5-C6-C7-C8 -65°; C6-C7-C8-C9 -56°; C7-C8-C9-C10 -54°; C8-C9-C10-C11 -62° | 2.15